# Bond dissociation enthalpies of CC(=O)C(CO)COc1ccccc1, computed (gas phase, 298.15 K, ±2 kJ/mol)

| bond | radicals formed | bond dissociation enthalpy (kJ/mol) |
| --- | --- | --- |
| C-H | CC(=O)C(CO)COc1cc[c]cc1 + hydrogen atom ([H]) | 471.9 |
| C-H | CC(=O)C(CO)COc1[c]cccc1 + hydrogen atom ([H]) | 471.4 |
| C-H | CC(=O)C(CO)COc1c[c]ccc1 + hydrogen atom ([H]) | 467.4 |
| O-H | CC(=O)C(C[O])COc1ccccc1 + hydrogen atom ([H]) | 441.6 |
| C-O | CC(=O)C(C[O])CO + phenyl radical ([c]1ccccc1) | 422.4 |
| C-H | [CH2]C(=O)C(CO)COc1ccccc1 + hydrogen atom ([H]) | 402.1 |
| C-O | [CH2]C(COc1ccccc1)C(C)=O + hydroxyl radical ([OH]) | 399.9 |
| C-H | CC(=O)C([CH]Oc1ccccc1)CO + hydrogen atom ([H]) | 396.0 |
| C-H | CC(=O)C([CH]O)COc1ccccc1 + hydrogen atom ([H]) | 387.4 |
| C-H | CC(=O)[C](CO)COc1ccccc1 + hydrogen atom ([H]) | 384.1 |
| C-C | methyl radical ([CH3]) + O=[C]C(CO)COc1ccccc1 | 355.6 |
| C-C | acetyl radical (C[C]=O) + OC[CH]COc1ccccc1 | 350.2 |
| C-C | CC(=O)[CH]COc1ccccc1 + [CH2]O | 335.5 |
| C-C | CC(=O)[CH]CO + [CH2]Oc1ccccc1 | 334.2 |
| C-O | [CH2]C(CO)C(C)=O + phenoxy radical ([O]c1ccccc1) | 276.4 |